Computed positions (Å) and forces (kcal/mol/Å, ±0.2), a distorted molecule. Atoms in the order of the SMILES, hydrogens last

N#CCCO/C=C\c1ccc(N)cc1:

Energy above the relaxed shape: 44.6 kcal/mol

atom,x (Å),y (Å),z (Å),Fx (kcal/mol/Å),Fy (kcal/mol/Å),Fz (kcal/mol/Å)
N1,-4.482,-2.638,-3.200,-1.8,4.9,3.5
C2,-3.669,-2.056,-2.618,-47.8,-35.9,-34.8
C3,-2.575,-1.498,-1.966,-4.4,93.6,38.4
C4,-2.026,-2.412,-0.966,29.4,-29.2,65.8
O5,-0.936,-1.856,-0.181,8.5,9.8,-28.2
C6,0.227,-1.799,-0.922,36.0,-0.6,-21.7
C7,1.276,-0.910,-0.819,-187.6,19.9,138.3
C8,1.286,0.204,0.236,94.8,-15.4,-91.9
C9,2.443,1.040,0.133,-41.7,40.4,39.4
C10,2.499,2.191,0.994,14.7,-63.3,-49.7
C11,1.557,2.377,1.968,-4.8,16.6,-5.6
N12,1.761,3.398,2.858,-74.8,75.6,68.2
C13,0.445,1.544,2.034,-3.3,41.7,43.9
C14,0.366,0.531,1.151,-103.9,-79.5,34.7
H15,-1.855,-1.266,-2.704,22.2,11.3,-17.0
H16,-2.936,-0.457,-1.478,23.6,-53.2,-20.8
H17,-2.745,-2.666,-0.188,-5.8,1.0,-5.6
H18,-1.647,-3.362,-1.353,-6.2,3.0,-11.2
H19,0.346,-2.622,-1.672,-7.5,14.8,14.6
H20,2.059,-1.076,-1.338,120.7,-22.2,-81.9
H21,3.172,0.942,-0.646,5.6,-6.5,-4.1
H22,3.319,2.853,0.865,12.5,13.1,3.7
H23,0.818,3.829,3.289,61.7,-40.8,-27.6
H24,2.249,4.256,2.595,5.3,-22.1,-12.0
H25,-0.327,1.753,2.829,19.9,-11.1,-25.0
H26,-0.517,-0.206,1.315,34.6,34.0,-13.5